Reaction enthalpies from bond strengths, computed (gas phase, 298.15 K, bond dissociation enthalpies in kJ/mol, ±1.9 kJ/mol):

CN(C)C1CCC1 (dimethylaminocyclobutane) + C (methane) → CN(C)C (trimethylamine) + C1CCC1 (cyclobutane)
Broken: N-C in CN(C)C1CCC1 (dimethylaminocyclobutane) 346.2, C-H in C (methane) 438.0
Formed: N-C in CN(C)C (trimethylamine) 329.9, C-H in C1CCC1 (cyclobutane) 417.6
ΔH = 784.2 - 747.5 = 36.7 kJ/mol

COCC(C)(O)O + Cl (hydrogen chloride) → COCC(O)(O)CCl + [H][H] (hydrogen)
Broken: C-H in COCC(C)(O)O 433.7, Cl-H in Cl (hydrogen chloride) 431.1
Formed: C-Cl in COCC(O)(O)CCl 354.9, H-H in [H][H] (hydrogen) 435.4
ΔH = 864.8 - 790.3 = 74.5 kJ/mol

C#CCC(N)CO + C (methane) → CCC(N)CO + C#C (acetylene)
Broken: C-C in C#CCC(N)CO 527.2, C-H in C (methane) 438.0
Formed: C-C in CCC(N)CO 374.8, C-H in C#C (acetylene) 557.2
ΔH = 965.2 - 932.0 = 33.2 kJ/mol

COC1=CCCS1(=O)=O + Br (hydrogen bromide) → CBr (bromomethane) + O=S1(=O)CCC=C1O
Broken: C-O in COC1=CCCS1(=O)=O 263.7, Br-H in Br (hydrogen bromide) 364.7
Formed: C-Br in CBr (bromomethane) 293.5, O-H in O=S1(=O)CCC=C1O 360.3
ΔH = 628.4 - 653.8 = -25.4 kJ/mol

NCc1ncn[nH]1 + F (hydrogen fluoride) → NF + Cc1ncn[nH]1
Broken: N-C in NCc1ncn[nH]1 323.0, F-H in F (hydrogen fluoride) 570.3
Formed: N-F in NF 291.8, C-H in Cc1ncn[nH]1 386.1
ΔH = 893.3 - 677.9 = 215.4 kJ/mol

C#CCOC(=O)CS + CCl (chloromethane) → CCOC(=O)CS + C#CCl (chloroacetylene)
Broken: C-C in C#CCOC(=O)CS 506.7, C-Cl in CCl (chloromethane) 349.7
Formed: C-C in CCOC(=O)CS 379.1, C-Cl in C#CCl (chloroacetylene) 458.6
ΔH = 856.4 - 837.7 = 18.7 kJ/mol